Isomers (computed, isolated molecules, 298.15 K)

**C12H12 (±0.9 kJ/mol)**

{"isomer": "C#C/C=C(/C)c1ccc(C)cc1", "relative_enthalpy_kj_per_mol": 5.9}
{"isomer": "C#C/C=C(\\C)c1ccc(C)cc1", "relative_enthalpy_kj_per_mol": 0.0}

**C13H16F3N2O4P (±1.4 kJ/mol)**

{"isomer": "CP(C)N1[C@@H](Oc2ccccn2)O[C@@H](OC(F)(F)F)C[C@H]1C=O", "relative_enthalpy_kj_per_mol": 19.7}
{"isomer": "CP(C)N1[C@@H](Oc2ccccn2)O[C@H](OC(F)(F)F)C[C@@H]1C=O", "relative_enthalpy_kj_per_mol": 15.3}
{"isomer": "CP(C)N1[C@@H](Oc2ccccn2)O[C@@H](OC(F)(F)F)C[C@@H]1C=O", "relative_enthalpy_kj_per_mol": 3.7}
{"isomer": "CP(C)N1[C@@H](Oc2ccccn2)O[C@H](OC(F)(F)F)C[C@H]1C=O", "relative_enthalpy_kj_per_mol": 0.0}

**C7H14O2 (±1.7 kJ/mol)**

{"isomer": "CC(C)(C)C1COOC1", "relative_enthalpy_kj_per_mol": 307.4}
{"isomer": "COCOCC1CCC1", "relative_enthalpy_kj_per_mol": 205.4}
{"isomer": "OCC(CO)C1CCC1", "relative_enthalpy_kj_per_mol": 149.8}
{"isomer": "OCC[C@@H](O)CC1CC1", "relative_enthalpy_kj_per_mol": 146.3}
{"isomer": "C=C(C)[C@@H](CO)CCO", "relative_enthalpy_kj_per_mol": 123.9}
{"isomer": "CC[C@@H](CC=O)COC", "relative_enthalpy_kj_per_mol": 120.4}
{"isomer": "CCC(O)(O)CC1CC1", "relative_enthalpy_kj_per_mol": 95.0}
{"isomer": "OCC[C@@H]1CCC[C@@H]1O", "relative_enthalpy_kj_per_mol": 58.0}
{"isomer": "CC(C)(C)CC(=O)CO", "relative_enthalpy_kj_per_mol": 39.5}
{"isomer": "CCCC(=O)C[C@@H](C)O", "relative_enthalpy_kj_per_mol": 31.6}
{"isomer": "CCC(=O)C[C@@H](O)CC", "relative_enthalpy_kj_per_mol": 31.1}
{"isomer": "CC[C@@H](C)COC(C)=O", "relative_enthalpy_kj_per_mol": 0.0}

**C11H10BrNO2S (±1.1 kJ/mol)**

{"isomer": "C=C[C@@H](Br)S/C=C\\c1ccc([N+](=O)[O-])cc1", "relative_enthalpy_kj_per_mol": 3.3}
{"isomer": "C=C[C@@H](Br)S/C=C/c1ccc([N+](=O)[O-])cc1", "relative_enthalpy_kj_per_mol": 0.0}

**C16H27NO2S2 (±1.3 kJ/mol)**

{"isomer": "O=S(=O)([C@@H]1CC[C@@H]2C[C@@H]3NCCC[C@H]3[C@H]2C1)[C@H]1CCCS1", "relative_enthalpy_kj_per_mol": 30.9}
{"isomer": "O=S(=O)([C@@H]1CC[C@@H]2C[C@@H]3NCCC[C@H]3[C@@H]2C1)[C@@H]1CCCS1", "relative_enthalpy_kj_per_mol": 1.8}
{"isomer": "O=S(=O)([C@@H]1CC[C@@H]2C[C@H]3NCCC[C@@H]3[C@@H]2C1)[C@H]1CCCS1", "relative_enthalpy_kj_per_mol": 1.5}
{"isomer": "O=S(=O)([C@@H]1CC[C@@H]2C[C@H]3NCCC[C@H]3[C@@H]2C1)[C@@H]1CCCS1", "relative_enthalpy_kj_per_mol": 0.0}

**C12H15NO2 (±3 kJ/mol)**

{"isomer": "COc1cccc(C(=O)NCC2CC2)c1", "relative_enthalpy_kj_per_mol": 142.8}
{"isomer": "CCCNC(=O)c1cccc(C(C)=O)c1", "relative_enthalpy_kj_per_mol": 0.0}

**C8H11N (±0.8 kJ/mol)**

{"isomer": "C#CC/N=C\\CC1CC1", "relative_enthalpy_kj_per_mol": 11.4}
{"isomer": "C#CC/N=C/CC1CC1", "relative_enthalpy_kj_per_mol": 0.0}

**C13H22O (±3 kJ/mol)**

{"isomer": "C=CO[C@@H](/C=C/C1CCC1)C(C)(C)C", "relative_enthalpy_kj_per_mol": 196.7}
{"isomer": "C1C[C@@H]2CC[C@H]3CC[C@@H]3C[C@@H]2CCO1", "relative_enthalpy_kj_per_mol": 113.7}
{"isomer": "C1CC[C@@H]2C[C@@H]3CCCO[C@H]3[C@@H]2CC1", "relative_enthalpy_kj_per_mol": 0.0}